## Computed enthalpies of homolysis (gas phase, 298.15 K, ±0.6 kcal/mol)

### CC(C)c1cccc(C(=O)NCO)c1

bond: radicals formed, enthalpy of homolysis (kcal/mol)
- C-H: CC(C)c1c[c]cc(C(=O)NCO)c1 + [H], 112.7
- C-H: CC(C)c1[c]ccc(C(=O)NCO)c1 + [H], 112.3
- C-H: CC(C)c1cc[c]c(C(=O)NCO)c1 + [H], 111.4
- C-H: CC(C)c1[c]c(C(=O)NCO)ccc1 + [H], 110.7
- O-H: CC(C)c1cccc(C(=O)NC[O])c1 + [H], 108.0
- N-H: CC(C)c1cccc(C(=O)[N]CO)c1 + [H], 107.4
- C-C: CC(C)c1c[c]ccc1 + O=[C]NCO, 103.0
- C-H: [CH2]C(C)c1cccc(C(=O)NCO)c1 + [H], 101.7
- C-C: C[CH]C + O=C(NCO)c1c[c]ccc1, 101.4
- C-N: CC(C)c1cccc([C]=O)c1 + [NH]CO, 97.6
- C-N: CC(C)c1cccc(C([NH])=O)c1 + [CH2]O, 96.9
- C-O: [CH2]NC(=O)c1cccc(C(C)C)c1 + [OH], 92.8
- C-H: CC(C)c1cccc(C(=O)N[CH]O)c1 + [H], 92.6
- C-H: C[C](C)c1cccc(C(=O)NCO)c1 + [H], 86.9
- C-C: [CH3] + C[CH]c1cccc(C(=O)NCO)c1, 76.8

### CC(C)c1cccc(C(=O)NCS(C)(=O)=O)c1

- C-H: CC(C)c1c[c]cc(C(=O)NCS(C)(=O)=O)c1 + [H], 112.8
- C-H: CC(C)c1[c]ccc(C(=O)NCS(C)(=O)=O)c1 + [H], 112.3
- C-H: CC(C)c1cc[c]c(C(=O)NCS(C)(=O)=O)c1 + [H], 111.2
- C-H: CC(C)c1[c]c(C(=O)NCS(C)(=O)=O)ccc1 + [H], 110.2
- N-H: CC(C)c1cccc(C(=O)[N]CS(C)(=O)=O)c1 + [H], 108.7
- C-H: [CH2]S(=O)(=O)CNC(=O)c1cccc(C(C)C)c1 + [H], 104.3
- C-C: CC(C)c1c[c]ccc1 + CS(=O)(=O)CN[C]=O, 103.6
- C-H: [CH2]C(C)c1cccc(C(=O)NCS(C)(=O)=O)c1 + [H], 101.6
- C-C: C[CH]C + CS(=O)(=O)CNC(=O)c1c[c]ccc1, 101.5
- C-N: CC(C)c1cccc(C([NH])=O)c1 + [CH2]S(C)(=O)=O, 98.3
- C-N: CC(C)c1cccc([C]=O)c1 + CS(=O)(=O)C[NH], 97.9
- C-H: CC(C)c1cccc(C(=O)N[CH]S(C)(=O)=O)c1 + [H], 92.8
- C-H: C[C](C)c1cccc(C(=O)NCS(C)(=O)=O)c1 + [H], 86.8
- C-C: [CH3] + C[CH]c1cccc(C(=O)NCS(C)(=O)=O)c1, 76.8
- C-S: CC(C)c1cccc(C(=O)NC[S](=O)=O)c1 + [CH3], 72.0
- C-S: [CH2]NC(=O)c1cccc(C(C)C)c1 + C[S](=O)=O, 66.0

### CC(C)c1cccc(C(=O)NC[N+](=O)[O-])c1

- C-H: CC(C)c1c[c]cc(C(=O)NC[N+](=O)[O-])c1 + [H], 112.9
- C-H: CC(C)c1[c]ccc(C(=O)NC[N+](=O)[O-])c1 + [H], 112.4
- C-H: CC(C)c1cc[c]c(C(=O)NC[N+](=O)[O-])c1 + [H], 111.3
- C-H: CC(C)c1[c]c(C(=O)NC[N+](=O)[O-])ccc1 + [H], 110.5
- N-H: CC(C)c1cccc(C(=O)[N]C[N+](=O)[O-])c1 + [H], 109.8
- C-C: CC(C)c1c[c]ccc1 + O=[C]NC[N+](=O)[O-], 104.2
- C-H: [CH2]C(C)c1cccc(C(=O)NC[N+](=O)[O-])c1 + [H], 101.8
- C-C: C[CH]C + O=C(NC[N+](=O)[O-])c1c[c]ccc1, 101.7
- C-N: CC(C)c1cccc([C]=O)c1 + [NH]C[N+](=O)[O-], 95.7
- C-N: CC(C)c1cccc(C([NH])=O)c1 + [CH2][N+](=O)[O-], 95.6
- C-H: CC(C)c1cccc(C(=O)N[CH][N+](=O)[O-])c1 + [H], 87.3
- C-H: C[C](C)c1cccc(C(=O)NC[N+](=O)[O-])c1 + [H], 86.9
- C-C: [CH3] + C[CH]c1cccc(C(=O)NC[N+](=O)[O-])c1, 76.9
- C-N: [CH2]NC(=O)c1cccc(C(C)C)c1 + O=[N+][O-], 55.2

### CCCNC(=O)c1cccc(Br)c1

- C-H: CCCNC(=O)c1cc[c]c(Br)c1 + [H], 114.2
- C-H: CCCNC(=O)c1c[c]cc(Br)c1 + [H], 112.9
- C-H: CCCNC(=O)c1[c]c(Br)ccc1 + [H], 111.9
- C-H: CCCNC(=O)c1[c]ccc(Br)c1 + [H], 111.5
- N-H: CCC[N]C(=O)c1cccc(Br)c1 + [H], 106.2
- C-H: [CH2]CCNC(=O)c1cccc(Br)c1 + [H], 101.3
- C-C: CCCN[C]=O + Brc1c[c]ccc1, 100.8
- C-H: C[CH]CNC(=O)c1cccc(Br)c1 + [H], 99.3
- C-N: CCC[NH] + O=[C]c1cccc(Br)c1, 96.8
- C-N: [CH2]CC + [NH]C(=O)c1cccc(Br)c1, 95.2
- C-H: CC[CH]NC(=O)c1cccc(Br)c1 + [H], 92.9
- C-C: [CH3] + [CH2]CNC(=O)c1cccc(Br)c1, 90.6
- C-C: [CH2]C + [CH2]NC(=O)c1cccc(Br)c1, 82.7
- C-Br: CCCNC(=O)c1c[c]ccc1 + [Br], 82.0

### CCCNC(=O)c1cccc(C(=O)OC)c1

- C-H: CCCNC(=O)c1cc[c]c(C(=O)OC)c1 + [H], 113.9
- C-H: CCCNC(=O)c1c[c]cc(C(=O)OC)c1 + [H], 113.0
- C-H: CCCNC(=O)c1[c]c(C(=O)OC)ccc1 + [H], 112.6
- C-H: CCCNC(=O)c1[c]ccc(C(=O)OC)c1 + [H], 111.5
- C-C: CCCNC(=O)c1c[c]ccc1 + CO[C]=O, 108.2
- N-H: CCC[N]C(=O)c1cccc(C(=O)OC)c1 + [H], 106.8
- C-C: CCCN[C]=O + COC(=O)c1c[c]ccc1, 101.6
- C-H: [CH2]CCNC(=O)c1cccc(C(=O)OC)c1 + [H], 101.5
- C-O: CCCNC(=O)c1cccc([C]=O)c1 + C[O], 101.0
- C-H: [CH2]OC(=O)c1cccc(C(=O)NCCC)c1 + [H], 99.3
- C-H: C[CH]CNC(=O)c1cccc(C(=O)OC)c1 + [H], 99.2
- C-N: CCC[NH] + COC(=O)c1cccc([C]=O)c1, 97.1
- C-N: [CH2]CC + COC(=O)c1cccc(C([NH])=O)c1, 95.4
- C-H: CC[CH]NC(=O)c1cccc(C(=O)OC)c1 + [H], 92.8
- C-C: [CH3] + [CH2]CNC(=O)c1cccc(C(=O)OC)c1, 90.5
- C-O: CCCNC(=O)c1cccc(C([O])=O)c1 + [CH3], 88.1
- C-C: [CH2]C + [CH2]NC(=O)c1cccc(C(=O)OC)c1, 82.5

### CCCNC(=O)c1cccc(C(F)(F)F)c1

- C-F: CCCNC(=O)c1cccc([C](F)F)c1 + [F], 119.4
- C-H: CCCNC(=O)c1cc[c]c(C(F)(F)F)c1 + [H], 114.4
- C-H: CCCNC(=O)c1c[c]cc(C(F)(F)F)c1 + [H], 113.4
- C-H: CCCNC(=O)c1[c]c(C(F)(F)F)ccc1 + [H], 112.0
- C-H: CCCNC(=O)c1[c]ccc(C(F)(F)F)c1 + [H], 111.4
- C-C: CCCNC(=O)c1c[c]ccc1 + F[C](F)F, 110.3
- N-H: CCC[N]C(=O)c1cccc(C(F)(F)F)c1 + [H], 106.3
- C-H: [CH2]CCNC(=O)c1cccc(C(F)(F)F)c1 + [H], 101.3
- C-C: CCCN[C]=O + FC(F)(F)c1c[c]ccc1, 101.2
- C-H: C[CH]CNC(=O)c1cccc(C(F)(F)F)c1 + [H], 99.2
- C-N: CCC[NH] + O=[C]c1cccc(C(F)(F)F)c1, 97.2
- C-N: [CH2]CC + [NH]C(=O)c1cccc(C(F)(F)F)c1, 95.3
- C-H: CC[CH]NC(=O)c1cccc(C(F)(F)F)c1 + [H], 93.5
- C-C: [CH3] + [CH2]CNC(=O)c1cccc(C(F)(F)F)c1, 90.6
- C-C: [CH2]C + [CH2]NC(=O)c1cccc(C(F)(F)F)c1, 82.7